## Geometry and vibrations of C=C(C)c1cc(Br)c(Cl)c(C(F)F)c1, C10H8BrClF2, computed (isolated molecules, Å, at the energy minimum)

22
C=C(C)c1cc(Br)c(Cl)c(C(F)F)c1
C 0.9510 1.3508 2.6133
C 0.0745 0.6226 1.9119
C -1.2568 0.2348 2.4898
C 0.3697 0.1866 0.5277
C 1.6827 -0.0331 0.1078
C 1.9590 -0.4254 -1.1934
Br 3.7513 -0.7076 -1.6845
C 0.9241 -0.6208 -2.1071
Cl 1.2536 -1.1207 -3.7211
C -0.3936 -0.4206 -1.6949
C -1.5232 -0.6537 -2.6590
F -1.7647 -1.9867 -2.7773
F -2.6661 -0.0876 -2.1966
C -0.6597 -0.0274 -0.3903
H 0.7313 1.6516 3.6275
H 1.8900 1.6796 2.1916
H -1.2997 0.4867 3.5464
H -2.0723 0.7582 1.9890
H -1.4386 -0.8338 2.3748
H 2.5026 0.0807 0.8011
H -1.3267 -0.2598 -3.6534
H -1.6884 0.1257 -0.1031

Frequencies (harmonic, cm-1): 39, 43, 69, 95, 130, 145, 174, 197, 210, 246, 267, 298, 319, 360, 435, 466, 477, 520, 561, 579, 601, 635, 702, 747, 757, 820, 913, 919, 922, 937, 987, 1027, 1061, 1070, 1102, 1141, 1168, 1212, 1269, 1291, 1343, 1383, 1406, 1420, 1425, 1456, 1481, 1492, 1506, 1600, 1640, 1684, 3038, 3101, 3120, 3136, 3154, 3211, 3225, 3243
Zero-point energy: 407 kJ/mol
Entropy at 298.15 K (vibrations below 60 cm^-1 counted as 60): 499.6 J/(mol K)
Rotational constants (GHz): 0.479, 0.374, 0.217